Relaxed molecules, calculated positions (Å). Atoms in no particular order

N1: at (1.335, -0.716, 5.265)
N2: at (-0.805, -0.671, 0.062)
C3: at (-0.161, 0.544, 2.097)
H4: at (0.443, 1.418, 3.976)
C5: at (0.074, 1.018, -5.520)
H6: at (-0.210, 1.011, -6.569)
C7: at (0.139, -1.849, 1.925)
H8: at (1.001, -2.801, 3.657)
C9: at (0.780, -0.690, 3.909)
H10: at (0.028, -2.756, 1.351)
C11: at (-1.019, 0.280, -2.102)
H12: at (0.283, 1.004, -0.504)
H13: at (-0.522, 1.473, 1.679)
C14: at (-0.664, 1.218, -2.987)
C15: at (-0.456, 0.239, -0.764)
C16: at (0.362, 0.522, 3.382)
H17: at (0.758, 1.841, -5.321)
S18: at (-1.443, 1.260, -4.579)
H19: at (0.034, 2.018, -2.767)
C20: at (0.675, -1.880, 3.201)
H21: at (-1.741, -0.477, -2.381)
C22: at (-0.260, -0.637, 1.356)
O23: at (1.440, 0.349, 5.856)
H24: at (0.506, 0.062, -5.231)
O25: at (1.662, -1.802, 5.722)
O26: at (-2.241, 0.025, -4.712)

Bonds of each atom but hydrogen, with their lengths:
N1: C9 1.465, O23 1.223, O25 1.223
N2: C15 1.278, C22 1.404
C3: H13 1.081, C16 1.388, C22 1.398
C5: H6 1.087, H17 1.088, S18 1.801, H24 1.088
C7: H10 1.079, C20 1.384, C22 1.397
C9: N1 1.465, C16 1.386, C20 1.389
C11: C14 1.338, C15 1.452, H21 1.083
C14: C11 1.338, S18 1.773, H19 1.084
C15: N2 1.278, C11 1.452, H12 1.095
C16: C3 1.388, H4 1.078, C9 1.386
S18: C5 1.801, C14 1.773, O26 1.476
C20: C7 1.384, H8 1.078, C9 1.389
C22: N2 1.404, C3 1.398, C7 1.397
O23: N1 1.223
O25: N1 1.223
O26: S18 1.476

Double bonds: N1=O23, N2=C15, C11=C14, S18=O26
Aromatic bonds: C3:C16, C3:C22, C7:C20, C7:C22, C9:C16, C9:C20

SMILES: C[S@@](=O)/C=C/C=N/c1ccc([N+](=O)[O-])cc1

Atoms in the order of the SMILES: C5, S18, O26, C14, C11, C15, N2, C22, C7, C20, C9, N1, O23, O25, C16, C3

H1: at (1.761, -1.027, -1.345)
C2: at (0.530, 0.521, 0.436)
H3: at (-1.234, 0.418, 1.594)
O4: at (0.320, -0.767, 0.122)
S5: at (1.944, 1.304, 0.249)
H6: at (-1.196, 2.196, -0.901)
H7: at (-2.598, 1.903, 0.132)
H8: at (-0.499, 2.028, 1.493)
C9: at (0.969, -2.854, -0.659)
H10: at (2.259, -1.482, 0.285)
C11: at (1.426, -1.486, -0.416)
H12: at (-1.912, 0.581, -0.815)
N13: at (0.647, -3.944, -0.864)
C14: at (-0.746, 1.133, 0.930)
C15: at (-1.671, 1.473, -0.239)

Bonds of each atom but hydrogen, with their lengths:
C2: O4 1.342, S5 1.627, C14 1.499
O4: C2 1.342, C11 1.425
S5: C2 1.627
C9: C11 1.463, N13 1.155
C11: H1 1.089, O4 1.425, C9 1.463, H10 1.089
N13: C9 1.155
C14: C2 1.499, H3 1.091, H8 1.086, C15 1.529
C15: H6 1.089, H7 1.087, H12 1.089, C14 1.529

Double bond: C2=S5
Triple bond: C9#N13

SMILES: CCC(=S)OCC#N

Atoms in the order of the SMILES: C15, C14, C2, S5, O4, C11, C9, N13

H1: at (-1.124, -1.944, -0.763)
S2: at (0.148, -1.098, -2.617)
H3: at (1.116, -0.429, 3.339)
O4: at (-0.588, 1.255, -1.525)
H5: at (3.286, 0.195, 1.994)
H6: at (-0.709, -1.489, 1.755)
H7: at (-0.396, 3.167, 0.094)
C8: at (-0.587, 2.228, 0.605)
H9: at (-1.022, 0.750, -3.440)
C10: at (-1.005, 0.269, -2.466)
H11: at (-1.992, -0.095, -2.198)
C12: at (-1.219, 1.243, -0.326)
C13: at (1.252, -0.596, 2.282)
O14: at (-2.143, 0.518, -0.062)
C15: at (-0.062, -1.902, -1.005)
S16: at (2.273, -0.639, -0.061)
H17: at (0.288, -2.922, -1.168)
C18: at (0.683, -1.269, 0.129)
H19: at (-1.229, 2.376, 1.465)
C20: at (0.270, -1.172, 1.429)
C21: at (2.391, -0.264, 1.607)
H22: at (0.369, 1.817, 0.930)

Bonds of each atom but hydrogen, with their lengths:
S2: C10 1.795, C15 1.814
O4: C10 1.425, C12 1.355
C8: H7 1.086, C12 1.495, H19 1.083, H22 1.090
C10: S2 1.795, O4 1.425, H9 1.086, H11 1.086
C12: O4 1.355, C8 1.495, O14 1.204
C13: H3 1.079, C20 1.423, C21 1.365
O14: C12 1.204
C15: H1 1.090, S2 1.814, H17 1.091, C18 1.497
S16: C18 1.721, C21 1.714
C18: C15 1.497, S16 1.721, C20 1.367
C20: H6 1.079, C13 1.423, C18 1.367
C21: H5 1.078, C13 1.365, S16 1.714

Double bond: C12=O14
Aromatic bonds: C13:C20, C13:C21, S16:C18, S16:C21, C18:C20

SMILES: CC(=O)OCSCc1cccs1

Atoms in the order of the SMILES: C8, C12, O14, O4, C10, S2, C15, C18, C20, C13, C21, S16